Computed conformers (gas phase, atoms numbered as in the SMILES, hydrogens last, machine-learned potential, ±0.4 kJ/mol):

**NC(=O)/C(=N/[C@@]1(C=O)CC[C@@H]2C[C@]2(Cl)[C@H](Cl)C1)c1cnn[nH]1**

conformer: shape | energy above the lowest (kJ/mol)
- 1: H23-N1-C2-O3 -4°; N1-C2-C4-N5 -12°; C4-N5-C6-C7 46°; N5-C6-C7-O8 -157°; C2-C4-C18-C19 -164°; hydrogen bond N22-H···O3 1.90 Å | 0.0
- 2: H23-N1-C2-O3 5°; N1-C2-C4-N5 16°; C4-N5-C6-C7 -40°; N5-C6-C7-O8 149°; C2-C4-C18-C19 158°; hydrogen bond N22-H···O3 1.93 Å | 3.3
- 3: H23-N1-C2-O3 -170°; N1-C2-C4-N5 -16°; C4-N5-C6-C7 -75°; N5-C6-C7-O8 116°; C2-C4-C18-C19 -159°; hydrogen bond N22-H···O3 1.90 Å | 9.7
- 4: H23-N1-C2-O3 5°; N1-C2-C4-N5 26°; C4-N5-C6-C7 75°; N5-C6-C7-O8 -4°; C2-C4-C18-C19 148°; hydrogen bond N22-H···O3 2.00 Å | 11.0

**NC(=O)/C(=N/[C@@]1(C=O)CC[C@H]2C[C@@]2(Cl)[C@@H](Cl)C1)c1cnn[nH]1**

- 1: H23-N1-C2-O3 173°; N1-C2-C4-N5 11°; C4-N5-C6-C7 -48°; N5-C6-C7-O8 160°; C2-C4-C18-C19 164°; hydrogen bond N22-H···O3 1.91 Å | 0.0
- 2: H23-N1-C2-O3 -175°; N1-C2-C4-N5 -18°; C4-N5-C6-C7 45°; N5-C6-C7-O8 -158°; C2-C4-C18-C19 -164°; hydrogen bond N22-H···O3 1.89 Å | 0.8
- 3: H23-N1-C2-O3 -175°; N1-C2-C4-N5 -16°; C4-N5-C6-C7 50°; N5-C6-C7-O8 -156°; C2-C4-C18-C19 -166°; hydrogen bond N22-H···O3 1.90 Å | 7.2
- 4: H23-N1-C2-O3 -173°; N1-C2-C4-N5 -3°; C4-N5-C6-C7 -82°; N5-C6-C7-O8 26°; C2-C4-C18-C19 57°; hydrogen bond N22-H···O8 2.04 Å | 13.3

**CC[P@@](C)NCc1cnc(O[C@@H](O)c2ccccn2)nn1**

- 1: C1-C2-P3-C4 75°; C2-P3-N5-C6 89°; P3-N5-C6-C7 151°; N5-C6-C7-C8 -57°; N9-C10-O11-C12 -177°; hydrogen bond O13-H···N19 2.05 Å | 0.0
- 2: C1-C2-P3-C4 -175°; C2-P3-N5-C6 -75°; P3-N5-C6-C7 75°; N5-C6-C7-C8 60°; N9-C10-O11-C12 -1°; hydrogen bond O13-H···N19 2.05 Å | 1.3
- 3: C1-C2-P3-C4 -55°; C2-P3-N5-C6 84°; P3-N5-C6-C7 159°; N5-C6-C7-C8 -59°; N9-C10-O11-C12 -171°; hydrogen bond O13-H···N19 2.01 Å | 2.9
- 4: C1-C2-P3-C4 -178°; C2-P3-N5-C6 -67°; P3-N5-C6-C7 156°; N5-C6-C7-C8 -68°; N9-C10-O11-C12 175°; hydrogen bond O13-H···N19 2.07 Å | 3.1
- 5: C1-C2-P3-C4 -54°; C2-P3-N5-C6 84°; P3-N5-C6-C7 177°; N5-C6-C7-C8 -145°; N9-C10-O11-C12 -173°; hydrogen bond O13-H···N19 2.00 Å | 5.6

**CC[P@@](C)NCc1cnc(O[C@H](O)c2ccccn2)nn1**

- 1: C1-C2-P3-C4 68°; C2-P3-N5-C6 166°; P3-N5-C6-C7 -151°; N5-C6-C7-C8 50°; N9-C10-O11-C12 -174°; hydrogen bond O13-H···N20 2.10 Å | 0.0
- 2: C1-C2-P3-C4 -172°; C2-P3-N5-C6 -36°; P3-N5-C6-C7 -164°; N5-C6-C7-C8 63°; N9-C10-O11-C12 172°; hydrogen bond O13-H···N19 2.00 Å | 1.7
- 3: C1-C2-P3-C4 -178°; C2-P3-N5-C6 165°; P3-N5-C6-C7 -67°; N5-C6-C7-C8 -42°; N9-C10-O11-C12 176°; hydrogen bond O13-H···N19 2.05 Å | 3.4
- 4: C1-C2-P3-C4 -176°; C2-P3-N5-C6 -46°; P3-N5-C6-C7 85°; N5-C6-C7-C8 67°; N9-C10-O11-C12 -173°; hydrogen bond O13-H···N19 2.04 Å | 4.9
- 5: C1-C2-P3-C4 -59°; C2-P3-N5-C6 158°; P3-N5-C6-C7 -76°; N5-C6-C7-C8 -23°; N9-C10-O11-C12 8°; hydrogen bond O13-H···N9 2.15 Å | 13.8

**NCC(=O)C(=O)C1CCC1**

- 1: H11-N1-C2-C3 56°; N1-C2-C3-O4 -2°; C2-C3-C5-O6 0°; C3-C5-C7-C8 178° | 0.0
- 2: H11-N1-C2-C3 60°; N1-C2-C3-O4 2°; C2-C3-C5-O6 1°; C3-C5-C7-C8 -179° | 1.5
- 3: H11-N1-C2-C3 -33°; N1-C2-C3-O4 13°; C2-C3-C5-O6 -3°; C3-C5-C7-C8 -178° | 2.2
- 4: H11-N1-C2-C3 -34°; N1-C2-C3-O4 13°; C2-C3-C5-O6 -1°; C3-C5-C7-C8 77° | 2.3

**C=CC[SiH2]C(C)=O**

- 1: C1-C2-C3-Si4 97°; C2-C3-Si4-C5 -70°; C3-Si4-C5-C6 144° | 0.0
- 2: C1-C2-C3-Si4 104°; C2-C3-Si4-C5 59°; C3-Si4-C5-C6 -163° | 0.2
- 3: C1-C2-C3-Si4 104°; C2-C3-Si4-C5 61°; C3-Si4-C5-C6 -170° | 0.2
- 4: C1-C2-C3-Si4 106°; C2-C3-Si4-C5 176°; C3-Si4-C5-C6 176° | 2.5

17
C=CC[SiH2]C(C)=O conformer 1, 0.0 kJ/mol
C -1.949 -1.033 -1.062
C -1.547 0.220 -1.275
C -1.290 1.224 -0.194
Si 0.535 1.276 0.208
C 0.942 -0.388 1.082
C 2.256 -1.089 0.868
O 0.090 -0.845 1.825
H -2.146 -1.395 -0.061
H -2.087 -1.722 -1.883
H -1.345 0.543 -2.291
H -1.807 0.942 0.725
H -1.634 2.217 -0.486
H 0.876 2.361 1.153
H 1.356 1.433 -1.012
H 2.355 -1.349 -0.187
H 2.315 -1.983 1.484
H 3.079 -0.412 1.106

17
C=CC[SiH2]C(C)=O conformer 2, 0.2 kJ/mol
C 2.828 -0.579 0.670
C 1.904 -0.186 -0.207
C 0.903 -1.093 -0.854
Si -0.789 -0.871 -0.094
C -1.304 0.966 -0.340
C -2.426 1.568 0.464
O -0.701 1.620 -1.175
H 2.932 -1.619 0.954
H 3.508 0.130 1.119
H 1.828 0.863 -0.468
H 0.816 -0.867 -1.919
H 1.203 -2.138 -0.754
H -0.783 -1.197 1.347
H -1.815 -1.704 -0.761
H -3.325 0.956 0.367
H -2.626 2.584 0.132
H -2.152 1.567 1.520

17
C=CC[SiH2]C(C)=O conformer 3, 0.2 kJ/mol
C 0.039 1.652 2.514
C -0.593 1.207 1.428
C -0.261 1.618 0.027
Si 0.671 0.272 -0.871
C -0.452 -1.288 -0.951
C 0.110 -2.605 -1.420
O -1.624 -1.176 -0.632
H 0.836 2.381 2.443
H -0.229 1.301 3.500
H -1.386 0.475 1.533
H 0.344 2.527 0.023
H -1.173 1.819 -0.540
H 1.931 -0.073 -0.180
H 0.992 0.651 -2.266
H -0.669 -3.362 -1.445
H 0.550 -2.484 -2.411
H 0.914 -2.915 -0.751

17
C=CC[SiH2]C(C)=O conformer 4, 2.5 kJ/mol
C 1.954 2.432 1.293
C 1.421 1.240 1.560
C 0.086 0.776 1.071
Si 0.241 -0.487 -0.295
C -1.522 -1.099 -0.759
C -1.721 -2.056 -1.908
O -2.466 -0.696 -0.101
H 1.419 3.168 0.707
H 2.935 2.701 1.657
H 1.992 0.531 2.151
H -0.495 0.318 1.875
H -0.502 1.614 0.691
H 0.880 0.087 -1.499
H 1.038 -1.659 0.132
H -1.337 -1.609 -2.826
H -2.775 -2.296 -2.020
H -1.146 -2.966 -1.730